Isomers (calculated, isolated molecules, 298.15 K):

C11H14FNO (±0.6 kcal/mol)

isomer	enthalpy above the lowest of these (kcal/mol)
CC(=O)Nc1cc(F)cc(C(C)C)c1	0.0
CCO[C@H]1CCc2c1ccc(F)c2N	17.6

C19H19N3O2 (±0.3 kcal/mol)

isomer	enthalpy above the lowest of these (kcal/mol)
CCOc1ccc(/N=N/c2cc3cccnc3cc2OC)cc1C	0.0
CCOc1ccc(/N=N\c2cc3cccnc3cc2OC)cc1C	10.6

C11H12FNO2 (±0.2 kcal/mol)

isomer	enthalpy above the lowest of these (kcal/mol)
CC(=O)N/C=C\[C@H](O)c1ccc(F)cc1	0.0
CC(=O)N/C=C/[C@H](O)c1ccc(F)cc1	1.2

C10H9NO2 (±0.6 kcal/mol)

isomer	enthalpy above the lowest of these (kcal/mol)
CC(=O)C(=C=O)Cc1ccncc1	0.0
O=C=C(C[C@H]1CO1)c1ccncc1	33.3
C#C/C(COc1ccccc1)=N\O	70.7
CC#CCc1ccc([N+](=O)[O-])cc1	78.0

C15H15N5O4 (±0.3 kcal/mol)

isomer	enthalpy above the lowest of these (kcal/mol)
O=C(Oc1ccccc1)/C(=N/[C@H]1CC[C@@H](/C=N/O)C1)c1nnon1	0.0
O=C(Oc1ccccc1)/C(=N/[C@H]1CC[C@H](/C=N/O)C1)c1nnon1	1.0
O=C(Oc1ccccc1)/C(=N/[C@H]1CC[C@H](/C=N\O)C1)c1nnon1	1.2
O=C(Oc1ccccc1)/C(=N/[C@H]1CC[C@@H](/C=N\O)C1)c1nnon1	1.8

C10H13ClN4O4 (±0.3 kcal/mol)

isomer	enthalpy above the lowest of these (kcal/mol)
NC(=O)c1cnc(Cl)c(C[C@H](CO)NO)c1/C=N\O	0.0
NC(=O)c1cnc(Cl)c(C[C@H](CO)NO)c1/C=N/O	1.2

C11H20F3N2OPSSi (±0.3 kcal/mol)

isomer	enthalpy above the lowest of these (kcal/mol)
Cc1c(S)n[nH]c1[P@](C)[C@@H](C)[Si](C)(C)COC(F)(F)F	0.0
Cc1c(S)n[nH]c1[P@](C)[C@H](C)[Si](C)(C)COC(F)(F)F	0.7

C5H8O3S (±0.4 kcal/mol)

isomer	enthalpy above the lowest of these (kcal/mol)
CC(=O)CSCC(=O)O	0.0
O=C(O)[C@H]1CO[C@H](S)C1	4.9
O=CCSCCC(=O)O	5.6
O=C(O)[C@H]1C[C@H](S)CO1	7.8
CC(=O)OCSCC=O	14.3
CS(=O)(=O)[C@H]1C=COC1	36.6